# Bond dissociation enthalpy by substituent (computed, isolated molecules, 298.15 K, ±2 kJ/mol)

substituent,molecule,product,bond dissociation enthalpy (kJ/mol)
phenyl,Sc1cc(-c2ccccc2)n[nH]1,Sc1[c]c(-c2ccccc2)n[nH]1 + [H],504
methyl,Cc1cc(S)[nH]n1,Cc1[c]c(S)[nH]n1 + [H],505
vinyl,C=Cc1cc(S)[nH]n1,C=Cc1[c]c(S)[nH]n1 + [H],505
cyclopropyl,Sc1cc(C2CC2)n[nH]1,Sc1[c]c(C2CC2)n[nH]1 + [H],506
mercapto,Sc1cc(S)[nH]n1,Sc1[c]c(S)[nH]n1 + [H],509

substituent,molecule,product,bond dissociation enthalpy (kJ/mol)
tert-butyl,CC(C)(C)c1cccc2cc(Br)[nH]c12,CC(C)(C)c1c[c]cc2cc(Br)[nH]c12 + [H],472
ethynyl,C#Cc1cccc2cc(Br)[nH]c12,C#Cc1c[c]cc2cc(Br)[nH]c12 + [H],474
acetyl,CC(=O)c1cccc2cc(Br)[nH]c12,CC(=O)c1c[c]cc2cc(Br)[nH]c12 + [H],474
acetamido,CC(=O)Nc1cccc2cc(Br)[nH]c12,CC(=O)Nc1c[c]cc2cc(Br)[nH]c12 + [H],474
formyl,O=Cc1cccc2cc(Br)[nH]c12,O=Cc1c[c]cc2cc(Br)[nH]c12 + [H],475

substituent,molecule,product,bond dissociation enthalpy (kJ/mol)
cyclopropyl,COCCC(=S)OCC1CC1,COC[CH]C(=S)OCC1CC1 + [H],369
hydroxy,COCCC(=S)OCO,COC[CH]C(=S)OCO + [H],370
H,COCCC(=S)OC,COC[CH]C(=S)OC + [H],372
chloromethyl,COCCC(=S)OCCCl,COC[CH]C(=S)OCCCl + [H],372
carboxy,COCCC(=S)OCC(=O)O,COC[CH]C(=S)OCC(=O)O + [H],380